Proton affinities, calculated (gas phase, 298.15 K, ±0.5 kcal/mol):

CC1CC(CN)OC1=O

ion formed           atom  proton affinity (kcal/mol)
CC1CC(C[NH3+])OC1=O  N     216.6
CC1CC(CN)OC1=[OH+]   O     208.2

CC(=O)CCCCCN

ion formed         atom  proton affinity (kcal/mol)
CC(=O)CCCCC[NH3+]  N     236.7

C#Cc1cscc1N

ion formed        atom  proton affinity (kcal/mol)
C#Cc1cscc1[NH3+]  N     209.7

COCNS(=O)(=O)c1cccc(Br)c1

ion formed                     atom  proton affinity (kcal/mol)
C[OH+]CNS(=O)(=O)c1cccc(Br)c1  O     200.4
COCNS(=O)(=[OH+])c1cccc(Br)c1  O     199.2

CS(=O)(=O)COC(=O)C(N)S(C)(=O)=O

ion formed                            atom  proton affinity (kcal/mol)
CS(=O)(=O)COC(=O)C([NH3+])S(C)(=O)=O  N     209.4
CS(=O)(=O)COC(=O)C(N)S(C)(=O)=[OH+]   O     205.4
CS(=O)(=O)C(N)C(=O)OCS(C)(=O)=[OH+]   O     201.2
CS(=O)(=O)COC(=[OH+])C(N)S(C)(=O)=O   O     193.8

Oc1ccc2cc(Cc3ccccc3)oc2c1

ion formed                      atom  proton affinity (kcal/mol)
[OH2+]c1ccc2cc(Cc3ccccc3)oc2c1  O     183.0

COC(=O)c1cc(C=O)cc(C(N)=O)c1

ion formed                        atom  proton affinity (kcal/mol)
COC(=O)c1cc(C=O)cc(C(N)=[OH+])c1  O     208.5
COC(=[OH+])c1cc(C=O)cc(C(N)=O)c1  O     197.6
COC(=O)c1cc(C=[OH+])cc(C(N)=O)c1  O     196.6
C[OH+]C(=O)c1cc(C=O)cc(C(N)=O)c1  O     175.6

C#CC1CCCC(S)O1

ion formed           atom  proton affinity (kcal/mol)
C#CC1CCCC(S)[OH+]1   O     199.0
C#CC1CCCC([SH2+])O1  S     193.7

NC1CCC2CCCOC12

ion formed           atom  proton affinity (kcal/mol)
[NH3+]C1CCC2CCCOC12  N     228.8

NC(S)C(=O)NCc1ccccc1

ion formed                 atom  proton affinity (kcal/mol)
[NH3+]C(S)C(=O)NCc1ccccc1  N     220.1
NC(S)C(=[OH+])NCc1ccccc1   O     219.9